Calculated positions (Å) and forces (eV/Å, ±0.009), one bond to hydrogen stretched or pressed. Atoms in the order of the SMILES, hydrogens last

molecule	bond	relaxed length (Å)	length (Å)	force on H, away from its neighbour (eV/Å)	energy above the relaxed shape (eV)
Nc1ccc(C[C@H]([SiH3])C(=O)O)cc1	Si8–H21	1.475	1.917	-3.253	0.991
CC[SiH2]C(=O)OC	Si3–H13	1.476	1.299	4.884	0.378

## Nc1ccc(C[C@H]([SiH3])C(=O)O)cc1

26
positions, forces
N -3.047 -1.095 3.072 -0.007 0.033 -0.011
C -2.307 -0.752 1.936 0.005 -0.005 0.021
C -1.628 -1.728 1.206 -0.010 0.013 0.004
C -0.846 -1.377 0.113 -0.005 0.022 0.000
C -0.716 -0.047 -0.284 0.003 0.022 0.019
C 0.159 0.343 -1.445 -0.041 -0.039 0.029
C 1.561 0.796 -1.003 -0.005 -0.110 -0.168
Si 2.501 1.526 -2.472 0.013 -1.920 -2.095
C 2.345 -0.341 -0.426 0.027 -0.142 0.007
O 2.268 -1.493 -0.773 -0.013 0.071 0.022
O 3.208 0.068 0.528 -0.019 0.054 -0.019
C -1.397 0.923 0.453 0.008 0.003 -0.010
C -2.180 0.583 1.547 -0.018 0.012 0.011
H -3.389 -2.041 3.066 -0.006 -0.015 0.000
H -3.785 -0.446 3.293 0.019 -0.013 -0.004
H -1.713 -2.766 1.497 0.001 -0.011 0.003
H -0.321 -2.146 -0.436 0.012 -0.017 -0.011
H -0.314 1.157 -1.998 -0.002 0.012 -0.012
H 0.265 -0.498 -2.129 0.019 0.009 -0.009
H 1.490 1.579 -0.246 0.026 0.055 -0.021
H 2.526 0.241 -3.894 -0.043 2.184 2.410
H 3.880 1.882 -2.093 -0.002 -0.075 -0.087
H 1.776 2.734 -2.913 0.014 -0.089 -0.081
H 3.688 -0.720 0.810 0.017 -0.028 0.012
H -1.321 1.965 0.164 -0.001 -0.009 -0.002
H -2.698 1.355 2.103 0.007 -0.014 -0.008

## CC[SiH2]C(=O)OC

17
positions, forces
C -1.381 -2.101 0.185 -0.018 0.000 -0.007
C -0.172 -1.999 -0.750 0.066 -0.031 0.023
Si 0.156 -0.264 -1.329 3.779 -1.904 2.095
C 0.578 0.789 0.214 0.027 -0.083 -0.017
O 0.862 0.321 1.293 0.006 0.036 0.037
O 0.545 2.116 -0.021 0.000 0.007 0.015
C 0.883 2.935 1.107 0.014 0.046 -0.031
H -1.562 -3.133 0.482 0.001 0.012 0.005
H -1.220 -1.516 1.089 0.001 -0.002 0.001
H -2.287 -1.733 -0.298 0.002 -0.005 0.005
H -0.311 -2.635 -1.628 0.002 0.000 0.008
H 0.725 -2.360 -0.243 -0.013 -0.022 -0.003
H -0.882 0.261 -1.907 -3.898 1.982 -2.175
H 1.318 -0.182 -2.236 0.047 -0.011 0.008
H 0.190 2.753 1.924 -0.010 -0.002 0.023
H 0.805 3.958 0.757 0.008 -0.027 0.017
H 1.894 2.717 1.443 -0.013 0.003 -0.003